Calculated effects of one substituent (isolated molecules, 298.15 K, machine-learned potential, ±0.5 kcal/mol)

Bond dissociation enthalpy

substituent: molecule; product; bond dissociation enthalpy (kcal/mol)
acetoxy: CC(=O)OCC(=O)Cc1ccc(F)cc1; CC(=O)OCC(=O)[CH]c1ccc(F)cc1 + [H]; 83.5
isopropyl: CC(C)CC(=O)Cc1ccc(F)cc1; CC(C)CC(=O)[CH]c1ccc(F)cc1 + [H]; 84.0
amino: NCC(=O)Cc1ccc(F)cc1; NCC(=O)[CH]c1ccc(F)cc1 + [H]; 83.3
2-oxopropyl: CC(=O)CCC(=O)Cc1ccc(F)cc1; CC(=O)CCC(=O)[CH]c1ccc(F)cc1 + [H]; 84.7
silyl: O=C(C[SiH3])Cc1ccc(F)cc1; O=C([CH]c1ccc(F)cc1)C[SiH3] + [H]; 83.9
cyanomethyl: N#CCCC(=O)Cc1ccc(F)cc1; N#CCCC(=O)[CH]c1ccc(F)cc1 + [H]; 83.1

methylthio: CSC(N)C(=O)NC[N+](=O)[O-]; CS[CH]C(=O)NC[N+](=O)[O-] + [NH2]; 75.6
methyl: CC(N)C(=O)NC[N+](=O)[O-]; C[CH]C(=O)NC[N+](=O)[O-] + [NH2]; 82.5
ethyl: CCC(N)C(=O)NC[N+](=O)[O-]; CC[CH]C(=O)NC[N+](=O)[O-] + [NH2]; 83.0
nitro: NC(C(=O)NC[N+](=O)[O-])[N+](=O)[O-]; [NH2] + O=C([CH][N+](=O)[O-])NC[N+](=O)[O-]; 86.9
isopropyl: CC(C)C(N)C(=O)NC[N+](=O)[O-]; CC(C)[CH]C(=O)NC[N+](=O)[O-] + [NH2]; 83.4
carbamoyl: NC(=O)C(N)C(=O)NC[N+](=O)[O-]; NC(=O)[CH]C(=O)NC[N+](=O)[O-] + [NH2]; 84.0
phenyl: NC(C(=O)NC[N+](=O)[O-])c1ccccc1; [NH2] + O=C([CH]c1ccccc1)NC[N+](=O)[O-]; 75.8
methoxycarbonyl: COC(=O)C(N)C(=O)NC[N+](=O)[O-]; COC(=O)[CH]C(=O)NC[N+](=O)[O-] + [NH2]; 78.8
acetoxy: CC(=O)OC(N)C(=O)NC[N+](=O)[O-]; CC(=O)O[CH]C(=O)NC[N+](=O)[O-] + [NH2]; 84.7
benzyl: NC(Cc1ccccc1)C(=O)NC[N+](=O)[O-]; [NH2] + O=C([CH]Cc1ccccc1)NC[N+](=O)[O-]; 83.9
hydroxy: NC(O)C(=O)NC[N+](=O)[O-]; [NH2] + O=C([CH]O)NC[N+](=O)[O-]; 79.8
carboxy: NC(C(=O)O)C(=O)NC[N+](=O)[O-]; [NH2] + O=C(O)[CH]C(=O)NC[N+](=O)[O-]; 82.5

Proton affinity

substituent: molecule; product; proton affinity (kcal/mol)
carboxy: CN(C)c1cccc(C(=O)O)n1; CN(C)c1cccc(C(=O)O)[nH+]1; 230.5
dimethylamino: CN(C)c1cccc(N(C)C)n1; CN(C)c1cccc(N(C)C)[nH+]1; 237.9
hydroxymethyl: CN(C)c1cccc(CO)n1; CN(C)c1cccc(CO)[nH+]1; 236.5
fluoro: CN(C)c1cccc(F)n1; CN(C)c1cccc(F)[nH+]1; 222.3
acetyl: CC(=O)c1cccc(N(C)C)n1; CC(=O)c1cccc(N(C)C)[nH+]1; 234.6
ethynyl: C#Cc1cccc(N(C)C)n1; C#Cc1cccc(N(C)C)[nH+]1; 232.8
methyl: Cc1cccc(N(C)C)n1; Cc1cccc(N(C)C)[nH+]1; 235.8
hydroxy: CN(C)c1cccc(O)n1; CN(C)c1cccc(O)[nH+]1; 228.2
methylthio: CSc1cccc(N(C)C)n1; CSc1cccc(N(C)C)[nH+]1; 232.8
methylsulfonyl: CN(C)c1cccc(S(C)(=O)=O)n1; CN(C)c1cccc(S(C)(=O)=O)[nH+]1; 226.7
acetoxy: CC(=O)Oc1cccc(N(C)C)n1; CC(=O)Oc1cccc(N(C)C)[nH+]1; 233.7
formyl: CN(C)c1cccc(C=O)n1; CN(C)c1cccc(C=O)[nH+]1; 231.2